## Reaction thermochemistry, computed (isolated molecules, 298.15 K, from a machine-learned potential, ±3 kJ/mol)

reaction: reaction enthalpy (kJ/mol)
CC(CC(Cl)C(F)(F)F)C(F)(F)F + Cl → CC(CCC(F)(F)F)C(F)(F)F + ClCl: 107
CC + FC(F)(F)CCCC(F)(F)F → CC(CCC(F)(F)F)C(F)(F)F + C: -15
CC(CC(Cl)C(F)(F)F)C(N)=O + Cl → CC(CCC(F)(F)F)C(N)=O + ClCl: 104
CC(C(N)=O)C(Cl)CC(F)(F)F + Cl → CC(CCC(F)(F)F)C(N)=O + ClCl: 113
CC(CCC(F)(F)F)N(C)CCl + Cl → CC(CCC(F)(F)F)N(C)C + ClCl: 143
CC(CC(Cl)C(F)(F)F)N(C)C + Cl → CC(CCC(F)(F)F)N(C)C + ClCl: 103